Computed proton affinities of c1nncc2c1CO2 (gas phase, 298.15 K, machine-learned potential, ±0.5 kcal/mol)

ion formed: atom; proton affinity (kcal/mol)
c1[nH+]ncc2c1CO2: N; 223.2
c1n[nH+]cc2c1CO2: N; 220.0
c1nncc2c1C[OH+]2: O; 171.8